# Geometry (computed, gas phase, Å, at the energy minimum)

48
C18H24N2O3S
C -1.87 -0.22 -1.48
H -2.14 1.07 0.26
H -2.06 -1.13 -0.91
O -1.10 0.53 2.60
H 3.52 6.72 -1.65
C -0.75 -0.53 2.13
C 2.45 3.50 -3.34
C 3.22 5.79 -2.11
H -0.16 -4.17 4.37
N 1.39 1.39 -1.63
H 0.95 1.59 -2.51
C 2.21 2.32 -1.08
H -0.69 0.37 -3.18
C -2.40 -2.29 2.67
C 2.52 3.51 -1.95
H -2.80 0.07 -1.95
C -0.07 0.53 0.12
H -1.27 1.82 -1.07
C -1.40 0.88 -0.52
H 1.89 -0.15 -0.37
C -2.72 -3.53 3.49
C 2.93 4.68 -1.32
H -0.75 -1.65 3.89
H 2.74 4.67 -5.11
C -0.94 -1.85 2.83
S 0.22 -3.11 2.25
H 2.19 2.61 -3.89
O 2.68 2.21 0.04
H -2.58 -2.49 1.61
C 2.77 4.66 -4.03
H -3.05 -1.46 2.97
H -3.77 -3.79 3.36
O -0.21 -0.67 0.91
C -0.80 -0.51 -2.53
H -2.59 -3.29 4.55
C 0.53 -0.88 -1.88
H 0.28 1.33 0.77
H 0.24 -5.30 3.08
H 3.01 4.71 -0.25
N 3.14 5.80 -3.44
H 0.40 -1.80 -1.32
H -2.13 -5.58 3.77
H 1.30 -1.06 -2.63
C 1.01 0.19 -0.91
H -1.13 -1.32 -3.19
C -1.85 -4.73 3.14
H -2.02 -5.02 2.10
C -0.37 -4.44 3.33
SMILES: O=C(N[C@@H]1CCCC[C@H]1OC(=O)[C@H]1CCCCS1)c1ccncc1

14
C4H6ClNO2
H -1.27 1.01 -0.12
O 1.81 0.68 0.62
C -0.28 0.86 -0.56
H 1.12 2.53 1.75
H 0.93 -0.73 -1.36
H -0.19 1.55 -1.40
O 0.40 2.34 1.15
N -0.86 -1.26 1.16
C 0.76 1.24 0.45
C -0.10 -0.57 -1.04
Cl -0.14 -3.23 -0.50
H -1.02 -2.08 1.74
H -0.73 -0.77 -1.91
C -0.42 -1.57 0.02
SMILES: N=C(Cl)CCC(=O)O

28
C9H15NO3
C -0.39 2.04 0.77
C -2.08 0.04 3.34
C -0.83 -1.65 -2.84
O -0.97 1.62 2.02
C -1.63 0.45 1.97
H 4.10 -0.25 0.15
C 0.19 0.40 -1.63
H 2.82 -0.11 1.39
O 2.27 0.09 -0.60
C 1.08 0.68 -0.45
H 1.32 -1.22 -2.59
H -0.85 0.54 -1.34
H -2.72 -0.84 3.26
H -1.12 1.89 -0.02
C -0.36 -2.12 -1.49
H 0.14 -3.08 -1.44
H 3.42 1.35 0.58
N 0.86 1.38 0.59
H -0.97 -1.87 -0.63
H -0.21 3.11 0.91
C 0.35 -1.00 -2.18
H -2.62 0.86 3.82
O -1.81 -0.17 0.96
C 3.21 0.29 0.45
H -1.21 -0.19 3.95
H 0.42 1.13 -2.41
H -0.65 -2.28 -3.69
H -1.76 -1.09 -2.87
SMILES: CO/C(CC1CC1)=N/COC(C)=O